Enthalpies of homolysis of N#Cc1cc(CN)cc(C2CC2)n1, calculated (gas phase, 298.15 K, machine-learned potential, ±2 kJ/mol)

bond: radicals formed | enthalpy of homolysis (kJ/mol)
C-C: [C]#N + NCc1c[c]nc(C2CC2)c1 | 531
C-C: N#Cc1c[c]cc(C2CC2)n1 + [CH2]N | 404
C-N: [CH2]c1cc(C#N)nc(C2CC2)c1 + amino radical, [NH2] | 312
C-C: N#Cc1cc(CN)c[c]n1 + [CH]1CC1 | 470
C-H: N#Cc1[c]c(CN)cc(C2CC2)n1 + hydrogen atom, [H] | 481
C-H: N#Cc1cc([CH]N)cc(C2CC2)n1 + hydrogen atom, [H] | 329
N-H: N#Cc1cc(C[NH])cc(C2CC2)n1 + hydrogen atom, [H] | 420
C-H: N#Cc1cc(CN)[c]c(C2CC2)n1 + hydrogen atom, [H] | 475
C-H: N#Cc1cc(CN)cc([C]2CC2)n1 + hydrogen atom, [H] | 426
C-H: N#Cc1cc(CN)cc(C2[CH]C2)n1 + hydrogen atom, [H] | 461